## Reaction enthalpies from bond strengths, calculated (isolated molecules, 298.15 K, bond dissociation enthalpies in kcal/mol, ±0.5 kcal/mol)

O=C1CC(C2CCC2)N1 + OO -> OC1CCC1 + O=C1CC(O)N1: ΔH -55.8 kcal/mol
  broken: C-C in O=C1CC(C2CCC2)N1 90.8, O-O in OO 50.1
  formed: C-O in OC1CCC1 97.7, C-O in O=C1CC(O)N1 99.0